Reaction thermochemistry, calculated (gas phase, 298.15 K, ±3 kJ/mol)

reaction                                                        type                                reaction enthalpy (kJ/mol)
CC(C)(C)N1CC(CO)CC1=O -> C=C1CC(=O)N(C(C)(C)C)C1 + O            loss of water                       37.1
CC(C)(C)N1CC(CO)CC1=O + C -> CC + CC(C)N1CC(CO)CC1=O            exchange of groups with methane     14.3
CC(C)(C)N1CC(CO)CC1=O -> CC(C)(C)N1CC(C=O)CC1=O + [H][H]        loss of hydrogen from the alcohol   75.7
CC(C)(C)N1CC(CO)CC1=O + ClCl -> CC(C)(C)N1CC(C(O)Cl)CC1=O + Cl  chlorination of a saturated carbon  -141.8
CC(C)(C)N1CC(F)CC1=O + C -> CC + CC(C)N1CC(F)CC1=O              exchange of groups with methane     13.0
CC(C)(C)N1CC(F)CC1=O + ClCl -> CC(C)(C)N1C(=O)CC(F)C1Cl + Cl    chlorination of a saturated carbon  -138.9
CC(C)(C)N1CC(F)CC1=O + ClCl -> CC(C)(CCl)N1CC(F)CC1=O + Cl      chlorination of a saturated carbon  -125.6
CC(C)(C)N1CC(O)CC1=O + ClCl -> CC(C)(CCl)N1CC(O)CC1=O + Cl      chlorination of a saturated carbon  -124.3
CC(C)(C)N1CC(O)CC1=O -> CC(C)(C)N1CC=CC1=O + O                  loss of water                       30.9
CC(C)(C)N1CC(O)CC1=O + C -> CC + CC(C)N1CC(O)CC1=O              exchange of groups with methane     13.6
CC(C)(C)N1CC(O)CC1=O -> CC(C)(C)N1CC(=O)CC1=O + [H][H]          loss of hydrogen from the alcohol   65.1